## Vibrations, computed (isolated molecules, harmonic)

### COc1ccc(-c2ccc(O)s2)cc1, C11H10O2S

Frequencies (harmonic, cm-1): 42, 52, 86, 100, 164, 210, 231, 249, 260, 290, 347, 389, 420, 425, 480, 519, 547, 557, 573, 635, 656, 719, 732, 743, 778, 809, 822, 843, 863, 948, 967, 976, 1030, 1059, 1085, 1129, 1134, 1183, 1198, 1213, 1235, 1282, 1298, 1308, 1337, 1338, 1417, 1451, 1480, 1507, 1518, 1533, 1561, 1605, 1623, 1663, 3022, 3090, 3158, 3177, 3187, 3205, 3207, 3219, 3221, 3838
Zero-point energy: 484.1 kJ/mol
Entropy at 298.15 K (vibrations below 60 cm^-1 counted as 60): 467.9 J/(mol K)
Rotational constants (GHz): 2.360, 0.259, 0.237

### COc1ccc(-c2ccc(P(C)C)s2)cc1, C13H15OPS

Frequencies (harmonic, cm-1): 21, 40, 45, 62, 85, 116, 144, 181, 202, 206, 228, 248, 256, 266, 296, 325, 386, 404, 421, 430, 494, 516, 551, 595, 602, 642, 679, 690, 722, 733, 755, 810, 818, 824, 831, 848, 887, 908, 910, 950, 968, 972, 977, 1018, 1032, 1082, 1092, 1130, 1183, 1199, 1213, 1228, 1270, 1285, 1316, 1317, 1331, 1338, 1358, 1450, 1465, 1466, 1475, 1478, 1480, 1485, 1507, 1518, 1544, 1579, 1622, 1662, 3022, 3028, 3030, 3091, 3115, 3116, 3130, 3131, 3160, 3178, 3188, 3204, 3208, 3218, 3222
Zero-point energy: 647.2 kJ/mol
Entropy at 298.15 K (vibrations below 60 cm^-1 counted as 60): 546.1 J/(mol K)
Rotational constants (GHz): 1.403, 0.163, 0.153

### COc1ccc(-c2ccc([N+](=O)[O-])cc2)s1, C11H9NO3S

Frequencies (harmonic, cm-1): 34, 41, 61, 73, 94, 137, 204, 216, 224, 261, 282, 350, 388, 416, 425, 479, 487, 532, 555, 577, 602, 638, 699, 725, 739, 762, 766, 783, 844, 862, 865, 878, 970, 984, 994, 1032, 1046, 1079, 1126, 1135, 1183, 1205, 1215, 1243, 1252, 1305, 1319, 1343, 1376, 1383, 1441, 1469, 1502, 1515, 1521, 1550, 1578, 1601, 1646, 1647, 3031, 3104, 3173, 3188, 3200, 3214, 3234, 3235, 3243
Zero-point energy: 480.2 kJ/mol
Entropy at 298.15 K (vibrations below 60 cm^-1 counted as 60): 499.0 J/(mol K)
Rotational constants (GHz): 2.172, 0.178, 0.166

### COc1ccc(-c2ccc([N+](=O)[O-])s2)cc1, C11H9NO3S

Frequencies (harmonic, cm-1): 39, 44, 67, 87, 98, 142, 184, 223, 230, 265, 271, 358, 388, 421, 426, 486, 500, 505, 536, 598, 609, 642, 693, 734, 746, 766, 812, 822, 828, 829, 850, 920, 953, 976, 979, 1030, 1054, 1081, 1132, 1159, 1182, 1200, 1213, 1234, 1279, 1291, 1326, 1339, 1376, 1389, 1453, 1475, 1484, 1508, 1517, 1551, 1572, 1588, 1622, 1661, 3026, 3096, 3163, 3178, 3189, 3210, 3222, 3224, 3250
Zero-point energy: 480.3 kJ/mol
Entropy at 298.15 K (vibrations below 60 cm^-1 counted as 60): 496.3 J/(mol K)
Rotational constants (GHz): 1.904, 0.187, 0.172

### COc1ccc(-c2ccco2)s1, C9H8O2S

Frequencies (harmonic, cm-1): 39, 61, 103, 106, 199, 238, 247, 300, 360, 415, 439, 530, 570, 602, 603, 678, 737, 738, 760, 782, 804, 869, 874, 893, 901, 997, 1035, 1050, 1077, 1104, 1184, 1189, 1214, 1238, 1248, 1270, 1312, 1363, 1425, 1469, 1501, 1508, 1515, 1561, 1587, 1652, 3030, 3101, 3169, 3224, 3240, 3254, 3268, 3295
Zero-point energy: 394.3 kJ/mol
Entropy at 298.15 K (vibrations below 60 cm^-1 counted as 60): 430.3 J/(mol K)
Rotational constants (GHz): 3.185, 0.413, 0.366